## Torsional profiles, computed (isolated molecules, the rest relaxed at each angle, atoms numbered as in the SMILES, hydrogens last, from a machine-learned potential, ±0.004 eV)

### c1ccc(OC2CCC2)cc1

C3-C4-O5-C6 angle (degrees): relative energy (eV)
- 0: 0.000
- 30: 0.033
- 60: 0.105
- 90: 0.119
- 120: 0.108
- 150: 0.037
- 180: 0.000
- 210: 0.037
- 240: 0.108
- 270: 0.119
- 300: 0.105
- 330: 0.033

### C=C=Cc1ccc(C)cc1

C2-C3-C4-C5 angle (degrees): relative energy (eV)
- 0: 0.000
- 30: 0.036
- 60: 0.131
- 90: 0.193
- 120: 0.131
- 150: 0.036
- 180: 0.000
- 210: 0.036
- 240: 0.131
- 270: 0.193
- 300: 0.131
- 330: 0.036

### trifluoromethylbenzene, FC(F)(F)c1ccccc1

F1-C2-C5-C6 angle (degrees): relative energy (eV)
- 0: 0.001
- 30: 0.000
- 60: 0.001
- 90: 0.000
- 120: 0.001
- 150: 0.000
- 180: 0.001
- 210: 0.000
- 240: 0.001
- 270: 0.000
- 300: 0.001
- 330: 0.000

### O=C[C@@H]1C=CC2=CC=C[C@@H]21

O1-C2-C3-C4 angle (degrees): relative energy (eV)
- 0: 0.081
- 30: 0.112
- 60: 0.155
- 90: 0.114
- 120: 0.114
- 150: 0.133
- 180: 0.117
- 210: 0.047
- 240: 0.000
- 270: 0.020
- 300: 0.079
- 330: 0.095

### C[C@@H](Cl)c1ccco1

C1-C2-C4-C5 angle (degrees): relative energy (eV)
- 0: 0.009
- 30: 0.084
- 60: 0.173
- 90: 0.081
- 120: 0.009
- 150: 0.015
- 180: 0.076
- 210: 0.053
- 240: 0.026
- 270: 0.043
- 300: 0.058
- 330: 0.010